## Conformers (computed, gas phase, atoms numbered as in the SMILES, hydrogens last, from a machine-learned potential, ±0.4 kJ/mol)

### FC(F)(F)O[C@@H]([C@@H]1CCC[C@@H]2CCSCC[C@H]21)[C@H]1CCCS1

conformer	shape	relative energy (kJ/mol)
1	F1-C2-O5-C6 65°; C2-O5-C6-C7 99°; O5-C6-C7-C8 -144°; O5-C6-C18-C19 56°; C6 on C7 equatorial; C12 on C11 equatorial; C16 on C17 equatorial	0.0
2	F1-C2-O5-C6 24°; C2-O5-C6-C7 86°; O5-C6-C7-C8 45°; O5-C6-C18-C19 58°; C6 on C7 equatorial; C12 on C11 equatorial; C16 on C17 equatorial	4.0
3	F1-C2-O5-C6 -127°; C2-O5-C6-C7 139°; O5-C6-C7-C8 66°; O5-C6-C18-C19 66°	8.9
4	F1-C2-O5-C6 63°; C2-O5-C6-C7 134°; O5-C6-C7-C8 61°; O5-C6-C18-C19 -15°; C6 on C7 equatorial; C12 on C11 equatorial; C16 on C17 equatorial	11.5
5	F1-C2-O5-C6 61°; C2-O5-C6-C7 94°; O5-C6-C7-C8 -160°; O5-C6-C18-C19 -36°; C6 on C7 equatorial; C12 on C11 equatorial; C16 on C17 equatorial	11.9

### FC(F)(F)O[C@@H]([C@@H]1CCC[C@H]2CCSCC[C@@H]21)[C@@H]1CCCS1

conformer	shape	relative energy (kJ/mol)
1	F1-C2-O5-C6 -61°; C2-O5-C6-C7 120°; O5-C6-C7-C8 -56°; O5-C6-C18-C19 54°	0.0
2	F1-C2-O5-C6 59°; C2-O5-C6-C7 122°; O5-C6-C7-C8 -62°; O5-C6-C18-C19 53°	1.3
3	F1-C2-O5-C6 -62°; C2-O5-C6-C7 131°; O5-C6-C7-C8 -56°; O5-C6-C18-C19 -80°	9.1
4	F1-C2-O5-C6 84°; C2-O5-C6-C7 126°; O5-C6-C7-C8 61°; O5-C6-C18-C19 -163°; C6 on C7 axial; C12 on C11 equatorial; C16 on C17 equatorial	16.7

### [N-]=[N+]=CCCC[N+](=O)[O-]

conformer	shape	relative energy (kJ/mol)
1	N2-C3-C4-C5 93°; C3-C4-C5-C6 56°; C4-C5-C6-N7 57°; C5-C6-N7-O8 73°	0.0
2	N2-C3-C4-C5 107°; C3-C4-C5-C6 -63°; C4-C5-C6-N7 -63°; C5-C6-N7-O8 104°	0.8
3	N2-C3-C4-C5 94°; C3-C4-C5-C6 -179°; C4-C5-C6-N7 -61°; C5-C6-N7-O8 123°	3.1
4	N2-C3-C4-C5 -103°; C3-C4-C5-C6 64°; C4-C5-C6-N7 -179°; C5-C6-N7-O8 83°	4.0
5	N2-C3-C4-C5 -108°; C3-C4-C5-C6 -176°; C4-C5-C6-N7 -61°; C5-C6-N7-O8 122°	4.0

### Fc1ccc([C@@H]2CC[C@@H]2S)cc1

conformer	shape	relative energy (kJ/mol)
1	C4-C5-C6-C7 18°; C8-C9-S10-H21 -58°	0.0
2	C4-C5-C6-C7 174°; C8-C9-S10-H21 -159°	2.0
3	C4-C5-C6-C7 161°; C8-C9-S10-H21 66°	4.6
4	C4-C5-C6-C7 -18°; C8-C9-S10-H21 -61°	6.4
5	C4-C5-C6-C7 -165°; C8-C9-S10-H21 86°	6.5